Calculated forces (kJ/mol/nm, ±9) and positions (nm), distorted molecules. Atoms in the order of the SMILES, hydrogens last

N#Cc1ccc([C@H](O)/C=C/CC(=O)O)cc1:

Energy above the relaxed shape: 706.3 kJ/mol

atom Fx Fy Fz x y z
N1 2517 -20110 26939 0.1976 -0.3557 0.4401
C2 -3056 21890 -28738 0.1908 -0.2971 0.3610
C3 -2619 -6056 3653 0.1655 -0.2032 0.2408
C4 8179 1316 3495 0.2541 -0.1175 0.2028
C5 4609 3631 -1750 0.2444 -0.0437 0.0924
C6 -1628 1054 -3525 0.1369 -0.0545 0.0210
C7 -4665 -1348 1574 0.1265 0.0358 -0.1087
O8 1195 -718 1443 0.2302 0.1232 -0.1189
C9 6172 -1133 1006 -0.0114 0.1182 -0.0836
C10 -3221 2667 -327 -0.1080 0.1102 -0.1631
C11 2082 4540 -2523 -0.2258 0.1988 -0.1553
C12 -7113 -7958 1307 -0.3387 0.1266 -0.1316
O13 -606 6490 115 -0.3371 -0.0061 -0.1311
O14 5569 802 -1193 -0.4671 0.1993 -0.1082
C15 441 1143 -2012 0.0403 -0.1447 0.0613
C16 -1180 87 2034 0.0519 -0.2305 0.1618
H17 -3523 57 -1651 0.3677 -0.1154 0.2655
H18 -1118 -1464 1742 0.3241 0.0270 0.0435
H19 693 460 731 0.1040 -0.0276 -0.1995
H20 -73 1166 -1754 0.2186 0.1690 -0.1981
H21 -146 1084 1680 0.0055 0.1960 -0.0173
H22 -110 -3067 -3514 -0.0997 0.0517 -0.2414
H23 666 -1946 1499 -0.2485 0.2733 -0.2487
H24 83 259 794 -0.2129 0.2763 -0.0823
H25 -1686 -2278 471 -0.5330 0.1386 -0.0900
H26 -2962 -489 -1568 -0.0370 -0.1436 -0.0034
H27 1503 -80 72 -0.0421 -0.2849 0.1884

C[C@H](CN)c1ccc(Cl)cc1:

Energy above the relaxed shape: 337.5 kJ/mol

atom Fx Fy Fz x y z
C1 -3293 3458 95 -0.1448 0.1426 -0.1203
C2 1125 3981 -523 -0.0483 0.1175 -0.0094
C3 -2349 1978 -2757 0.0938 0.1858 -0.0446
N4 -2851 4144 -1412 0.1829 0.1792 0.0702
C5 1124 -3104 4566 -0.0307 -0.0216 0.0115
C6 300 -4421 -4688 -0.0455 -0.0656 0.1534
C7 1966 1794 -3607 -0.0445 -0.2064 0.1781
C8 -1909 -2134 7333 0.0033 -0.2940 0.0690
Cl9 -321 1908 -455 0.0266 -0.4737 0.1097
C10 289 4448 -1412 0.0221 -0.2509 -0.0490
C11 -2085 128 5015 0.0174 -0.1149 -0.0790
H12 699 0 -938 -0.1231 0.0967 -0.2135
H13 1118 -36 387 -0.2506 0.1071 -0.1019
H14 1072 -2913 -161 -0.1697 0.2638 -0.1305
H15 96 -966 -409 -0.0815 0.1765 0.0797
H16 621 479 1846 0.1160 0.1358 -0.1487
H17 419 -2548 1333 0.0736 0.3007 -0.0825
H18 1708 887 -355 0.2678 0.2210 0.0489
H19 1304 -5741 1215 0.1960 0.0891 0.0774
H20 -890 2083 2363 -0.0791 0.0004 0.2211
H21 -412 -1029 2125 -0.0563 -0.2421 0.2730
H22 1636 -3687 -4056 0.0532 -0.3027 -0.1241
H23 630 1293 -5503 0.0148 -0.0803 -0.1691

CC(=O)/C=C(/O)CN:

Energy above the relaxed shape: 27.3 kJ/mol

atom Fx Fy Fz x y z
C1 402 -801 1311 -0.0594 0.2632 0.1393
C2 281 -116 -1339 0.0001 0.1461 0.0653
O3 -1094 -175 906 0.1074 0.1578 0.0037
C4 1164 3327 915 -0.0833 0.0227 0.0611
C5 95 -4077 -756 -0.0452 -0.0815 -0.0059
O6 280 554 -337 -0.1196 -0.1965 0.0017
C7 626 418 -1174 0.0803 -0.1002 -0.0860
N8 80 -628 127 0.0867 -0.2316 -0.1510
H9 143 402 -156 0.0069 0.3473 0.1324
H10 -260 66 -230 -0.1593 0.2863 0.1060
H11 -36 198 -690 -0.0671 0.2352 0.2473
H12 -1117 -244 539 -0.1695 0.0242 0.1205
H13 1 358 248 -0.0749 -0.2608 -0.0582
H14 -33 246 433 0.1701 -0.0872 -0.0276
H15 65 -110 180 0.0842 -0.0205 -0.1611
H16 -682 557 -191 0.1713 -0.2849 -0.1272
H17 85 26 214 0.0788 -0.2262 -0.2517

O=C(Cc1ccco1)/N=C\C(F)F:

Energy above the relaxed shape: 729.5 kJ/mol

atom Fx Fy Fz x y z
O1 -6403 -3280 -9074 -0.1739 0.0498 -0.2089
C2 158 4257 9875 -0.0949 0.0692 -0.1351
C3 -154 2889 184 0.0385 0.1164 -0.1477
C4 -197 11023 -2194 0.1187 0.0474 -0.0431
C5 -1920 2695 -2925 0.1990 0.1076 0.0532
C6 4562 3962 7327 0.2523 -0.0061 0.1056
C7 -1051 -9242 -728 0.1903 -0.1078 0.0629
O8 2101 -7493 2700 0.0988 -0.0720 -0.0432
N9 1964 -1145 -1218 -0.1785 0.1132 0.0051
C10 5172 -1423 -3180 -0.2249 0.0119 0.0670
C11 -5189 7461 -4068 -0.1804 -0.1490 0.0550
F12 935 -2715 659 -0.3223 -0.1738 0.0486
F13 1037 -1958 1566 -0.1163 -0.1836 0.1578
H14 2170 -237 -936 0.0355 0.0942 -0.2526
H15 606 -2539 239 0.0259 0.2352 -0.1411
H16 229 -2434 -627 0.2046 0.2210 0.0771
H17 -1289 -1704 -2593 0.3183 0.0167 0.2054
H18 -1150 3043 -1244 0.2124 -0.2234 0.0935
H19 -2486 898 5406 -0.2354 0.0278 0.1620
H20 905 -2059 830 -0.1493 -0.1432 -0.0509